## Computed enthalpies of homolysis (isolated molecules, 298.15 K, some bonds left out, from a machine-learned potential, ±2 kJ/mol)

### NCC1CC(=O)N(Br)C1

bond: radicals formed | enthalpy of homolysis (kJ/mol)
C-N: [NH2] (amino radical) + [CH2]C1CC(=O)N(Br)C1 | 361.4
C-C: [CH2]N + O=C1C[CH]CN1Br | 342.9
Br-N: NCC1C[N]C(=O)C1 + [Br] (bromine atom) | 228.7
N-H: [NH]CC1CC(=O)N(Br)C1 + [H] (hydrogen atom) | 416.9
C-H: N[CH]C1CC(=O)N(Br)C1 + [H] (hydrogen atom) | 387.5
C-H: NC[C]1CC(=O)N(Br)C1 + [H] (hydrogen atom) | 407.9
C-H: NCC1[CH]C(=O)N(Br)C1 + [H] (hydrogen atom) | 399.5
C-H: NCC1[CH]N(Br)C(=O)C1 + [H] (hydrogen atom) | 393.2

### COCCCN=[N+]=[N-]

C-O: [CH3] (methyl radical) + [N-]=[N+]=NCCC[O] | 354.0
C-O: C[O] (methoxy radical) + [CH2]CCN=[N+]=[N-] | 366.1
C-C: [CH2]OC + [CH2]CN=[N+]=[N-] | 371.9
C-C: [CH2]COC + [CH2]N=[N+]=[N-] | 349.3
C-N: [CH2]CCOC + [N]=[N+]=[N-] | 308.9
C-H: [CH2]OCCCN=[N+]=[N-] + [H] (hydrogen atom) | 405.6
C-H: CO[CH]CCN=[N+]=[N-] + [H] (hydrogen atom) | 397.6
C-H: COC[CH]CN=[N+]=[N-] + [H] (hydrogen atom) | 429.1
C-H: COCC[CH]N=[N+]=[N-] + [H] (hydrogen atom) | 385.3

### C#CCCOOC

C-C: [C]#C + [CH2]COOC | 527.8
C-O: C#CC[CH2] + CO[O] | 291.6
O-O: C#CCC[O] + C[O] (methoxy radical) | 160.4
C-O: C#CCCO[O] + [CH3] (methyl radical) | 281.4
C-H: [C]#CCCOOC + [H] (hydrogen atom) | 557.6
C-H: C#C[CH]COOC + [H] (hydrogen atom) | 378.9

### NC(CC=O)CC(F)(F)F

C-N: [NH2] (amino radical) + O=CC[CH]CC(F)(F)F | 363.8
C-C: N[CH]CC(F)(F)F + [CH2]C=O | 316.9
C-C: [CH2]C(N)CC(F)(F)F + [CH]=O (formyl radical) | 355.2
C-C: N[CH]CC=O + [CH2]C(F)(F)F | 355.8
C-C: [CH2]C(N)CC=O + F[C](F)F | 422.1
C-F: NC(CC=O)C[C](F)F + [F] (fluorine atom) | 534.0
N-H: [NH]C(CC=O)CC(F)(F)F + [H] (hydrogen atom) | 429.4
C-H: N[C](CC=O)CC(F)(F)F + [H] (hydrogen atom) | 380.1
C-H: NC([CH]C=O)CC(F)(F)F + [H] (hydrogen atom) | 388.5
C-H: NC(C[C]=O)CC(F)(F)F + [H] (hydrogen atom) | 376.3
C-H: NC([CH]C(F)(F)F)CC=O + [H] (hydrogen atom) | 429.1

### CN(C)c1ccc2ccccc2n1

C-N: [CH3] (methyl radical) + C[N]c1ccc2ccccc2n1 | 310.9
C-N: C[N]C + [c]1ccc2ccccc2n1 | 400.8
C-H: [CH2]N(C)c1ccc2ccccc2n1 + [H] (hydrogen atom) | 377.9
C-H: CN(C)c1[c]cc2ccccc2n1 + [H] (hydrogen atom) | 462.2
C-H: CN(C)c1c[c]c2ccccc2n1 + [H] (hydrogen atom) | 469.4
C-H: CN(C)c1ccc2[c]cccc2n1 + [H] (hydrogen atom) | 470.8
C-H: CN(C)c1ccc2c[c]ccc2n1 + [H] (hydrogen atom) | 473.6
C-H: CN(C)c1ccc2cc[c]cc2n1 + [H] (hydrogen atom) | 470.2
C-H: CN(C)c1ccc2ccc[c]c2n1 + [H] (hydrogen atom) | 479.2

### C=Cc1cc(F)[nH]n1

C-C: [CH]=C (vinyl radical) + Fc1c[c]n[nH]1 | 510.3
C-F: C=Cc1c[c][nH]n1 + [F] (fluorine atom) | 535.9
C-H: [CH]=Cc1cc(F)[nH]n1 + [H] (hydrogen atom) | 466.6
C-H: C=[C]c1cc(F)[nH]n1 + [H] (hydrogen atom) | 451.2
C-H: C=Cc1[c]c(F)[nH]n1 + [H] (hydrogen atom) | 509.4
N-H: C=CC1=N[N]C(F)=C1 + [H] (hydrogen atom) | 402.4

### CC(C)(C)COc1cccc(C(F)(F)F)c1

C-C: [CH3] (methyl radical) + C[C](C)COc1cccc(C(F)(F)F)c1 | 370.8
C-C: C[C](C)C (tert-butyl radical) + [CH2]Oc1cccc(C(F)(F)F)c1 | 364.1
C-O: [CH2]C(C)(C)C + [O]c1cccc(C(F)(F)F)c1 | 296.4
C-O: CC(C)(C)C[O] + FC(F)(F)c1c[c]ccc1 | 428.9
C-C: CC(C)(C)COc1c[c]ccc1 + F[C](F)F | 462.8
C-F: CC(C)(C)COc1cccc([C](F)F)c1 + [F] (fluorine atom) | 499.4
C-H: [CH2]C(C)(C)COc1cccc(C(F)(F)F)c1 + [H] (hydrogen atom) | 429.3
C-H: CC(C)(C)[CH]Oc1cccc(C(F)(F)F)c1 + [H] (hydrogen atom) | 408.0
C-H: CC(C)(C)COc1[c]ccc(C(F)(F)F)c1 + [H] (hydrogen atom) | 474.0
C-H: CC(C)(C)COc1c[c]cc(C(F)(F)F)c1 + [H] (hydrogen atom) | 473.6
C-H: CC(C)(C)COc1cc[c]c(C(F)(F)F)c1 + [H] (hydrogen atom) | 481.8
C-H: CC(C)(C)COc1[c]c(C(F)(F)F)ccc1 + [H] (hydrogen atom) | 477.4